**Conformers, calculated (isolated molecules, atoms numbered as in the SMILES, hydrogens last, ±0.004 eV)**

C=CCC[C@@H](F)CCl:

conformer	shape	energy above the lowest (eV)
1	C1-C2-C3-C4 116°; C2-C3-C4-C5 178°; C3-C4-C5-F6 61°; C4-C5-C7-Cl8 69°	0.000
2	C1-C2-C3-C4 -117°; C2-C3-C4-C5 -180°; C3-C4-C5-F6 61°; C4-C5-C7-Cl8 68°	0.003
3	C1-C2-C3-C4 123°; C2-C3-C4-C5 -59°; C3-C4-C5-F6 -179°; C4-C5-C7-Cl8 -51°	0.006
4	C1-C2-C3-C4 9°; C2-C3-C4-C5 73°; C3-C4-C5-F6 68°; C4-C5-C7-Cl8 71°	0.012
5	C1-C2-C3-C4 -116°; C2-C3-C4-C5 176°; C3-C4-C5-F6 -64°; C4-C5-C7-Cl8 63°	0.018

18
C=CCC[C@@H](F)CCl conformer 1, 0.000 eV
C -0.0848 -2.9870 1.2919
C 0.5068 -1.7941 1.2664
C 0.6562 -0.9530 0.0382
C -0.1057 0.3650 0.1597
C 0.0678 1.2429 -1.0550
F -0.4353 0.5712 -2.1718
C -0.6914 2.5520 -0.9945
Cl 0.0131 3.6242 0.2394
H -0.1809 -3.5499 2.2088
H -0.4877 -3.4293 0.3901
H 0.8955 -1.3764 2.1898
H 1.7146 -0.7324 -0.1289
H 0.2994 -1.5041 -0.8318
H 0.2387 0.9197 1.0343
H -1.1710 0.1663 0.2977
H 1.1243 1.4367 -1.2507
H -1.7327 2.3838 -0.7350
H -0.6269 3.0647 -1.9485

18
C=CCC[C@@H](F)CCl conformer 2, 0.003 eV
C -1.4756 -1.9031 2.1875
C -0.6992 -1.8361 1.1077
C 0.2850 -0.7417 0.8410
C -0.0644 0.0412 -0.4229
C 0.9279 1.1421 -0.7065
F 2.1892 0.5753 -0.9041
C 0.6404 1.9364 -1.9635
Cl -0.8401 2.9042 -1.7667
H -2.1770 -2.7121 2.3297
H -1.4226 -1.1480 2.9611
H -0.7786 -2.6100 0.3510
H 0.3134 -0.0627 1.6961
H 1.2859 -1.1622 0.7277
H -1.0539 0.4878 -0.3198
H -0.0965 -0.6283 -1.2863
H 1.0136 1.8177 0.1467
H 0.4971 1.2756 -2.8138
H 1.4554 2.6239 -2.1649

18
C=CCC[C@@H](F)CCl conformer 3, 0.006 eV
C -1.2504 2.0634 -0.5700
C -1.4434 1.0054 0.2166
C -1.2202 -0.4162 -0.1986
C -0.2222 -1.1487 0.7005
C 1.1387 -0.4896 0.7428
F 1.9636 -1.2453 1.5684
C 1.8216 -0.3111 -0.5920
Cl 1.8893 -1.8134 -1.5482
H -0.9209 1.9461 -1.5948
H -1.4279 3.0691 -0.2181
H -1.7797 1.1615 1.2372
H -0.8883 -0.4499 -1.2379
H -2.1677 -0.9569 -0.1556
H -0.5999 -1.1882 1.7232
H -0.0963 -2.1745 0.3574
H 1.0687 0.5049 1.1913
H 1.2899 0.4285 -1.1840
H 2.8454 0.0150 -0.4384

18
C=CCC[C@@H](F)CCl conformer 4, 0.012 eV
C -0.7015 -1.8525 1.2167
C 0.6181 -1.7166 1.0881
C 1.3383 -0.8986 0.0551
C 0.4573 -0.0022 -0.8039
C -0.0648 1.2022 -0.0549
F 1.0153 2.0416 0.2345
C -1.0393 2.0450 -0.8505
Cl -2.5805 1.1738 -1.0487
H -1.4048 -1.3468 0.5690
H -1.1171 -2.4836 1.9884
H 1.2594 -2.2538 1.7782
H 1.8915 -1.5824 -0.5936
H 2.0975 -0.2884 0.5499
H 1.0302 0.3712 -1.6551
H -0.3864 -0.5632 -1.2063
H -0.5102 0.9216 0.8992
H -1.2519 2.9699 -0.3245
H -0.6510 2.2627 -1.8416

C=CCC[C@@H](F)Cl:

conformer	shape	energy above the lowest (eV)
1	C1-C2-C3-C4 116°; C2-C3-C4-C5 -61°; C3-C4-C5-F6 177°	0.000
2	C1-C2-C3-C4 -115°; C2-C3-C4-C5 66°; C3-C4-C5-F6 62°	0.005
3	C1-C2-C3-C4 -118°; C2-C3-C4-C5 -180°; C3-C4-C5-F6 62°	0.027
4	C1-C2-C3-C4 -117°; C2-C3-C4-C5 -174°; C3-C4-C5-F6 175°	0.029
5	C1-C2-C3-C4 1°; C2-C3-C4-C5 179°; C3-C4-C5-F6 62°	0.034

15
C=CCC[C@@H](F)Cl conformer 1, 0.000 eV
C -0.6853 2.1354 0.0072
C 0.3169 1.3368 0.3713
C 0.1357 0.0150 1.0524
C 0.6346 -1.1546 0.2049
C -0.0959 -1.2955 -1.1056
F 0.4598 -2.3121 -1.8306
Cl -1.8170 -1.6735 -0.8559
H -0.5039 3.0792 -0.4860
H -1.7145 1.8620 0.1998
H 1.3383 1.6369 0.1582
H -0.9162 -0.1323 1.2963
H 0.6907 0.0086 1.9921
H 1.6899 -1.0180 -0.0425
H 0.5385 -2.0940 0.7487
H -0.0716 -0.3938 -1.7103

15
C=CCC[C@@H](F)Cl conformer 2, 0.005 eV
C 2.1538 -0.6584 0.1820
C 1.3696 0.2594 -0.3810
C 0.2651 0.9814 0.3270
C -1.1130 0.6419 -0.2483
C -1.4754 -0.7996 -0.0029
F -1.5385 -1.0374 1.3440
Cl -3.0588 -1.1875 -0.7088
H 2.9298 -1.1567 -0.3803
H 2.0384 -0.9300 1.2233
H 1.5095 0.5023 -1.4299
H 0.4130 2.0587 0.2321
H 0.2858 0.7435 1.3903
H -1.1327 0.8179 -1.3242
H -1.8841 1.2646 0.2049
H -0.7626 -1.5000 -0.4281

15
C=CCC[C@@H](F)Cl conformer 3, 0.027 eV
C 1.2917 2.1503 -0.9150
C 0.9735 1.3448 0.0963
C 0.6190 -0.1008 -0.0557
C -0.8097 -0.3761 0.4136
C -1.1722 -1.8295 0.2659
F -0.3483 -2.6004 1.0391
Cl -2.8481 -2.1247 0.7761
H 1.3230 1.7842 -1.9330
H 1.5308 3.1909 -0.7540
H 0.9493 1.7436 1.1052
H 1.3061 -0.7154 0.5281
H 0.7290 -0.3940 -1.1020
H -1.5176 0.2138 -0.1684
H -0.9332 -0.0998 1.4616
H -1.0934 -2.1869 -0.7579

15
C=CCC[C@@H](F)Cl conformer 4, 0.029 eV
C -1.7130 -1.6293 -1.2112
C -1.1109 -1.2280 -0.0935
C -0.5774 0.1532 0.1262
C 0.9344 0.1400 0.3351
C 1.4908 1.4905 0.6996
F 2.8237 1.3813 0.9779
Cl 1.3007 2.6596 -0.6273
H -1.8617 -0.9510 -2.0411
H -2.0716 -2.6417 -1.3248
H -0.9739 -1.9355 0.7179
H -0.8274 0.7852 -0.7253
H -1.0538 0.5933 1.0075
H 1.1944 -0.5338 1.1547
H 1.4430 -0.2160 -0.5607
H 1.0027 1.9324 1.5651

C=CCC[C@@H](F)P(C)C:

conformer	shape	energy above the lowest (eV)
1	C1-C2-C3-C4 119°; C2-C3-C4-C5 -64°; C3-C4-C5-F6 170°; C4-C5-P7-C8 -73°	0.000
2	C1-C2-C3-C4 111°; C2-C3-C4-C5 61°; C3-C4-C5-F6 56°; C4-C5-P7-C8 -72°	0.012
3	C1-C2-C3-C4 9°; C2-C3-C4-C5 73°; C3-C4-C5-F6 65°; C4-C5-P7-C8 -71°	0.019
4	C1-C2-C3-C4 -1°; C2-C3-C4-C5 -177°; C3-C4-C5-F6 168°; C4-C5-P7-C8 -73°	0.023
5	C1-C2-C3-C4 -116°; C2-C3-C4-C5 -74°; C3-C4-C5-F6 64°; C4-C5-P7-C8 -71°	0.047